## Bond lengths and angles (computed, gas phase, atoms numbered as in the SMILES, hydrogens last)

### CO[C@@H]1[C@H](C(=O)OCCO)SCN[C@@]1(C)C(F)F

| bond | length (Å) |
| --- | --- |
| C1-O2 | 1.416 |
| O2-C3 | 1.414 |
| C3-C4 | 1.544 |
| C4-C5 | 1.516 |
| C5=O6 | 1.202 |
| C5-O7 | 1.345 |
| O7-C8 | 1.441 |
| C8-C9 | 1.505 |
| C9-O10 | 1.413 |
| C4-S11 | 1.804 |
| S11-C12 | 1.805 |
| C12-N13 | 1.447 |
| N13-C14 | 1.460 |
| C14-C15 | 1.532 |
| C14-C16 | 1.532 |
| C16-F17 | 1.354 |
| C16-F18 | 1.364 |
| C14-C3 | 1.540 |
| C1-H19 | 1.086 |
| C1-H20 | 1.091 |
| C1-H21 | 1.093 |
| C3-H22 | 1.093 |
| C4-H23 | 1.090 |
| C8-H24 | 1.088 |
| C8-H25 | 1.089 |
| C9-H26 | 1.094 |
| C9-H27 | 1.088 |
| O10-H28 | 0.960 |
| C12-H29 | 1.088 |
| C12-H30 | 1.092 |
| N13-H31 | 1.012 |
| C15-H32 | 1.084 |
| C15-H33 | 1.089 |
| C15-H34 | 1.089 |
| C16-H35 | 1.087 |

| angle | value (degrees) |
| --- | --- |
| C1-O2-C3 | 113.5 |
| O2-C3-C4 | 111.2 |
| O2-C3-C14 | 106.6 |
| C4-C3-C14 | 117.2 |
| C3-C4-C5 | 114.0 |
| C3-C4-S11 | 111.3 |
| C5-C4-S11 | 113.2 |
| C4-C5-O6 | 126.6 |
| C4-C5-O7 | 110.2 |
| O6-C5-O7 | 123.2 |
| C5-O7-C8 | 115.1 |
| O7-C8-C9 | 106.1 |
| C8-C9-O10 | 112.1 |
| C4-S11-C12 | 97.9 |

### CO[C@@H]1[C@H](C(=O)OCCO)SCN[C@]1(C)C(F)F

| bond | length (Å) |
| --- | --- |
| C1-O2 | 1.418 |
| O2-C3 | 1.413 |
| C3-C4 | 1.533 |
| C4-C5 | 1.517 |
| C5=O6 | 1.212 |
| C5-O7 | 1.322 |
| O7-C8 | 1.449 |
| C8-C9 | 1.518 |
| C9-O10 | 1.408 |
| C4-S11 | 1.815 |
| S11-C12 | 1.830 |
| C12-N13 | 1.439 |
| N13-C14 | 1.457 |
| C14-C15 | 1.528 |
| C14-C16 | 1.530 |
| C16-F17 | 1.355 |
| C16-F18 | 1.357 |
| C14-C3 | 1.549 |
| C1-H19 | 1.092 |
| C1-H20 | 1.086 |
| C1-H21 | 1.091 |
| C3-H22 | 1.095 |
| C4-H23 | 1.092 |
| C8-H24 | 1.089 |
| C8-H25 | 1.086 |
| C9-H26 | 1.096 |
| C9-H27 | 1.089 |
| O10-H28 | 0.964 |
| C12-H29 | 1.087 |
| C12-H30 | 1.087 |
| N13-H31 | 1.014 |
| C15-H32 | 1.086 |
| C15-H33 | 1.086 |
| C15-H34 | 1.091 |
| C16-H35 | 1.092 |

| angle | value (degrees) |
| --- | --- |
| C1-O2-C3 | 114.5 |
| O2-C3-C4 | 106.8 |
| O2-C3-C14 | 111.8 |
| C4-C3-C14 | 112.0 |
| C3-C4-C5 | 107.5 |
| C3-C4-S11 | 112.9 |
| C5-C4-S11 | 111.5 |
| C4-C5-O6 | 122.1 |
| C4-C5-O7 | 113.3 |
| O6-C5-O7 | 124.6 |
| C5-O7-C8 | 117.7 |
| O7-C8-C9 | 113.9 |
| C8-C9-O10 | 114.3 |
| C4-S11-C12 | 96.6 |

### CO[C@@H]1[C@@H](C(=O)c2c[nH]cc2F)SCC[C@H]1S(N)(=O)=O

| bond | length (Å) |
| --- | --- |
| C1-O2 | 1.429 |
| O2-C3 | 1.423 |
| C3-C4 | 1.527 |
| C4-C5 | 1.520 |
| C5=O6 | 1.217 |
| C5-C7 | 1.465 |
| C7:C8 | 1.385 |
| C8:N9 | 1.351 |
| N9:C10 | 1.378 |
| C10:C11 | 1.365 |
| C11-F12 | 1.334 |
| C4-S13 | 1.819 |
| S13-C14 | 1.803 |
| C14-C15 | 1.520 |
| C15-C16 | 1.528 |
| C16-S17 | 1.793 |
| S17-N18 | 1.642 |
| S17=O19 | 1.430 |
| S17=O20 | 1.433 |
| C16-C3 | 1.531 |
| C11:C7 | 1.423 |
| C1-H21 | 1.087 |
| C1-H22 | 1.088 |
| C1-H23 | 1.090 |
| C3-H24 | 1.091 |
| C4-H25 | 1.091 |
| C8-H26 | 1.075 |
| N9-H27 | 1.002 |
| C10-H28 | 1.073 |
| C14-H29 | 1.089 |
| C14-H30 | 1.091 |
| C15-H31 | 1.090 |
| C15-H32 | 1.091 |
| C16-H33 | 1.092 |
| N18-H34 | 1.011 |
| N18-H35 | 1.012 |

| angle | value (degrees) |
| --- | --- |
| C1-O2-C3 | 114.4 |
| O2-C3-C4 | 108.9 |
| O2-C3-C16 | 108.5 |
| C4-C3-C16 | 108.9 |
| C3-C4-C5 | 112.8 |
| C3-C4-S13 | 112.1 |
| C5-C4-S13 | 104.9 |
| C4-C5-O6 | 120.8 |
| C4-C5-C7 | 117.9 |
| O6-C5-C7 | 121.2 |
| C5-C7-C8 | 122.9 |
| C5-C7-C11 | 131.9 |
| C8-C7-C11 | 105.2 |
| C7-C8-N9 | 108.6 |

### CO[C@@H]1[C@@H](C(C)(C)C)Cc2cc(F)cnc2N1CNc1ncco1

| bond | length (Å) |
| --- | --- |
| C1-O2 | 1.412 |
| O2-C3 | 1.432 |
| C3-C4 | 1.532 |
| C4-C5 | 1.553 |
| C5-C6 | 1.531 |
| C5-C7 | 1.532 |
| C5-C8 | 1.531 |
| C4-C9 | 1.532 |
| C9-C10 | 1.497 |
| C10:C11 | 1.379 |
| C11:C12 | 1.388 |
| C12-F13 | 1.345 |
| C12:C14 | 1.373 |
| C14:N15 | 1.342 |
| N15:C16 | 1.333 |
| C16-N17 | 1.379 |
| N17-C18 | 1.449 |
| C18-N19 | 1.447 |
| N19-C20 | 1.361 |
| C20:N21 | 1.298 |
| N21:C22 | 1.397 |
| C22:C23 | 1.344 |
| C23:O24 | 1.381 |
| N17-C3 | 1.431 |
| O24:C20 | 1.348 |
| C16:C10 | 1.411 |
| C1-H25 | 1.086 |
| C1-H26 | 1.094 |
| C1-H27 | 1.094 |
| C3-H28 | 1.092 |
| C4-H29 | 1.094 |
| C6-H30 | 1.090 |
| C6-H31 | 1.092 |
| C6-H32 | 1.089 |
| C7-H33 | 1.091 |
| C7-H34 | 1.092 |
| C7-H35 | 1.089 |
| C8-H36 | 1.090 |
| C8-H37 | 1.092 |
| C8-H38 | 1.090 |
| C9-H39 | 1.088 |
| C9-H40 | 1.093 |
| C11-H41 | 1.082 |
| C14-H42 | 1.081 |
| C18-H43 | 1.087 |
| C18-H44 | 1.086 |
| N19-H45 | 1.009 |
| C22-H46 | 1.075 |
| C23-H47 | 1.072 |

| angle | value (degrees) |
| --- | --- |
| C1-O2-C3 | 112.8 |
| O2-C3-C4 | 110.0 |
| O2-C3-N17 | 107.7 |
| C4-C3-N17 | 112.9 |
| C3-C4-C5 | 115.6 |
| C3-C4-C9 | 107.5 |
| C5-C4-C9 | 116.7 |
| C4-C5-C6 | 114.9 |
| C4-C5-C7 | 108.7 |
| C4-C5-C8 | 108.5 |
| C6-C5-C7 | 108.4 |
| C6-C5-C8 | 108.3 |
| C7-C5-C8 | 107.8 |
| C4-C9-C10 | 112.0 |